Electron affinities of radicals, calculated (isolated molecules, 298.15 K, machine-learned potential, ±1.9 kJ/mol):

radical: anion | electron affinity (kJ/mol)
CNC(=O)O[CH]C(=O)O: CNC(=O)O[CH-]C(=O)O | 162.9
NC(=O)[CH]OC(=O)O: NC(=O)[CH-]OC(=O)O | 164.0
[CH2]C(=O)OCCN(C)C: [CH2-]C(=O)OCCN(C)C | 178.2
[CH2]C(=O)OCCOC: [CH2-]C(=O)OCCOC | 179.1
CCC(C)[O]: CCC(C)[O-] | 187.1
O=C([CH]O)C=CCO: O=C(C=CCO)[CH-]O | 208.5
[O]CC(=O)C=CCO: O=C(C=CCO)C[O-] | 238.0
[S]c1cccc(Cl)c1: [S-]c1cccc(Cl)c1 | 255.2
[O]CC=CC(=O)CO: O=C(C=CC[O-])CO | 282.8
[NH]C(=O)COC(=O)O: [NH-]C(=O)COC(=O)O | 312.3
C[N]C(=O)OCC(=O)O: C[N-]C(=O)OCC(=O)O | 334.8
CNC(=O)OCC([O])=O: CNC(=O)OCC(=O)[O-] | 367.8
NC(=O)COC([O])=O: NC(=O)COC(=O)[O-] | 409.9